**Bond dissociation enthalpies, calculated (isolated molecules, 298.15 K, some bonds left out, ±0.6 kcal/mol)**

CC(=O)Nc1nnnn1C(=O)CCC(=O)OCCN:

bond	radicals formed	bond dissociation enthalpy (kcal/mol)
C-C	[CH2]C(=O)n1nnnc1NC(C)=O + [CH2]C(=O)OCCN	84.2
C-C	[CH2]OC(=O)CCC(=O)n1nnnc1NC(C)=O + [CH2]N	87.2
C-N	[CH2]COC(=O)CCC(=O)n1nnnc1NC(C)=O + amino radical, [NH2]	88.0
C-N	acetyl radical, C[C]=O + [NH]c1nnnn1C(=O)CCC(=O)OCCN	88.9
C-N	CC(=O)NC1=NN=N[N]1 + NCCOC(=O)CC[C]=O	89.8
C-C	methyl radical, [CH3] + NCCOC(=O)CCC(=O)n1nnnc1N[C]=O	91.0
C-H	CC(=O)Nc1nnnn1C(=O)CCC(=O)OC[CH]N + hydrogen atom, [H]	91.5
C-O	CC(=O)Nc1nnnn1C(=O)CCC([O])=O + [CH2]CN	93.8
C-H	CC(=O)Nc1nnnn1C(=O)[CH]CC(=O)OCCN + hydrogen atom, [H]	95.5
C-C	[CH2]CC(=O)n1nnnc1NC(C)=O + NCCO[C]=O	95.8
C-H	CC(=O)Nc1nnnn1C(=O)C[CH]C(=O)OCCN + hydrogen atom, [H]	96.5
C-H	[CH2]C(=O)Nc1nnnn1C(=O)CCC(=O)OCCN + hydrogen atom, [H]	97.8
C-C	CC(=O)Nc1nnnn1[C]=O + [CH2]CC(=O)OCCN	98.3
C-H	CC(=O)Nc1nnnn1C(=O)CCC(=O)O[CH]CN + hydrogen atom, [H]	98.8
N-H	CC(=O)Nc1nnnn1C(=O)CCC(=O)OCC[NH] + hydrogen atom, [H]	101.6
C-O	CC(=O)Nc1nnnn1C(=O)CC[C]=O + NCC[O]	103.7
N-H	CC(=O)[N]c1nnnn1C(=O)CCC(=O)OCCN + hydrogen atom, [H]	105.3
C-N	CC([NH])=O + NCCOC(=O)CCC(=O)n1[c]nnn1	122.3

CC(=O)Nc1nnnn1C=NO:

bond	radicals formed	bond dissociation enthalpy (kcal/mol)
N-O	CC(=O)Nc1nnnn1C=[N] + hydroxyl radical, [OH]	65.8
C-N	acetyl radical, C[C]=O + [NH]c1nnnn1C=NO	87.4
O-H	CC(=O)Nc1nnnn1C=N[O] + hydrogen atom, [H]	89.2
C-N	CC(=O)NC1=NN=N[N]1 + [CH]=NO	91.8
C-C	methyl radical, [CH3] + O=[C]Nc1nnnn1C=NO	92.1
C-H	[CH2]C(=O)Nc1nnnn1C=NO + hydrogen atom, [H]	97.9
N-H	CC(=O)[N]c1nnnn1C=NO + hydrogen atom, [H]	106.1
C-N	CC([NH])=O + ON=Cn1[c]nnn1	119.7

CC(=O)Nc1nnno1:

bond	radicals formed	bond dissociation enthalpy (kcal/mol)
C-N	acetyl radical, C[C]=O + [NH]c1nnno1	89.3
C-C	methyl radical, [CH3] + O=[C]Nc1nnno1	91.6
C-H	[CH2]C(=O)Nc1nnno1 + hydrogen atom, [H]	98.0

CC(=O)Nc1noc(NN)c1S(=O)(=O)NCCO:

bond	radicals formed	bond dissociation enthalpy (kcal/mol)
N-N	CC(=O)Nc1noc([NH])c1S(=O)(=O)NCCO + amino radical, [NH2]	56.8
N-S	CC(=O)Nc1noc(NN)c1[S](=O)=O + [NH]CCO	78.3
N-H	CC(=O)Nc1noc([N]N)c1S(=O)(=O)NCCO + hydrogen atom, [H]	81.1
C-C	[CH2]NS(=O)(=O)c1c(NC(C)=O)noc1NN + [CH2]O	83.7
N-H	CC(=O)Nc1noc(N[NH])c1S(=O)(=O)NCCO + hydrogen atom, [H]	84.0
C-N	acetyl radical, C[C]=O + [NH]c1noc(NN)c1S(=O)(=O)NCCO	89.1
C-C	methyl radical, [CH3] + NNc1onc(N[C]=O)c1S(=O)(=O)NCCO	92.6
C-N	CC(=O)Nc1noc(NN)c1S([NH])(=O)=O + [CH2]CO	93.1
C-H	CC(=O)Nc1noc(NN)c1S(=O)(=O)NC[CH]O + hydrogen atom, [H]	94.7
C-H	CC(=O)Nc1noc(NN)c1S(=O)(=O)N[CH]CO + hydrogen atom, [H]	94.7
C-O	[CH2]CNS(=O)(=O)c1c(NC(C)=O)noc1NN + hydroxyl radical, [OH]	95.8
C-S	CC(=O)Nc1[c]c(NN)on1 + O=[S](=O)NCCO	98.6
C-H	[CH2]C(=O)Nc1noc(NN)c1S(=O)(=O)NCCO + hydrogen atom, [H]	98.8
C-N	CC(=O)Nc1no[c]c1S(=O)(=O)NCCO + [NH]N	99.8
N-H	CC(=O)[N]c1noc(NN)c1S(=O)(=O)NCCO + hydrogen atom, [H]	100.5
N-H	CC(=O)Nc1noc(NN)c1S(=O)(=O)[N]CCO + hydrogen atom, [H]	104.6
O-H	CC(=O)Nc1noc(NN)c1S(=O)(=O)NCC[O] + hydrogen atom, [H]	108.0
C-N	CC([NH])=O + NNc1on[c]c1S(=O)(=O)NCCO	119.4

CC(=O)Nc1noc(NN)n1:

bond	radicals formed	bond dissociation enthalpy (kcal/mol)
N-N	CC(=O)Nc1noc([NH])n1 + amino radical, [NH2]	60.0
N-H	CC(=O)Nc1noc([N]N)n1 + hydrogen atom, [H]	78.0
N-H	CC(=O)Nc1noc(N[NH])n1 + hydrogen atom, [H]	86.1
C-N	acetyl radical, C[C]=O + [NH]c1noc(NN)n1	86.5
C-C	methyl radical, [CH3] + NNc1nc(N[C]=O)no1	90.2
C-H	[CH2]C(=O)Nc1noc(NN)n1 + hydrogen atom, [H]	98.1
C-N	CC(=O)Nc1n[c]on1 + [NH]N	98.2
N-H	CC(=O)[N]c1noc(NN)n1 + hydrogen atom, [H]	101.7
C-N	CC([NH])=O + NNc1n[c]no1	117.4

CC(=O)Nc1occ2ccc(C(F)(F)F)cc12:

bond	radicals formed	bond dissociation enthalpy (kcal/mol)
C-N	acetyl radical, C[C]=O + [NH]c1occ2ccc(C(F)(F)F)cc12	61.3
N-H	CC(=O)[N]c1occ2ccc(C(F)(F)F)cc12 + hydrogen atom, [H]	77.1
C-C	methyl radical, [CH3] + O=[C]Nc1occ2ccc(C(F)(F)F)cc12	90.1
C-H	[CH2]C(=O)Nc1occ2ccc(C(F)(F)F)cc12 + hydrogen atom, [H]	98.7
C-C	CC(=O)Nc1occ2cc[c]cc12 + F[C](F)F	110.9
C-H	CC(=O)Nc1occ2[c]cc(C(F)(F)F)cc12 + hydrogen atom, [H]	114.0
C-H	CC(=O)Nc1occ2c[c]c(C(F)(F)F)cc12 + hydrogen atom, [H]	114.5
C-H	CC(=O)Nc1occ2ccc(C(F)(F)F)[c]c12 + hydrogen atom, [H]	115.4
C-H	CC(=O)Nc1o[c]c2ccc(C(F)(F)F)cc12 + hydrogen atom, [H]	115.6
C-F	CC(=O)Nc1occ2ccc([C](F)F)cc12 + fluorine atom, [F]	116.0
C-N	CC([NH])=O + FC(F)(F)c1ccc2co[c]c2c1	117.2